Electron affinities of radicals (computed, isolated molecules, 298.15 K, ±3 kJ/mol):

radical: anion | electron affinity (kJ/mol)
- N#Cc1cc([C](CO)C(N)=O)c(C=NO)cc1C(F)F: N#Cc1cc([C-](CO)C(N)=O)c(C=NO)cc1C(F)F | 280
- N#Cc1cc(C=Nc2cc(F)nc([NH])n2)co1: N#Cc1cc(C=Nc2cc(F)nc([NH-])n2)co1 | 301
- N#Cc1cc(C(CO)C(N)=O)c(C=N[O])cc1C(F)F: N#Cc1cc(C(CO)C(N)=O)c(C=N[O-])cc1C(F)F | 305
- N#Cc1cc(C(C[O])C(N)=O)c(C=NO)cc1C(F)F: N#Cc1cc(C(C[O-])C(N)=O)c(C=NO)cc1C(F)F | 324
- N#Cc1cc(C(CO)C([NH])=O)c(C=NO)cc1C(F)F: N#Cc1cc(C(CO)C([NH-])=O)c(C=NO)cc1C(F)F | 379
- N#Cc1cc(F)cc(C(=O)O)c1S([NH])(=O)=O: N#Cc1cc(F)cc(C(=O)O)c1S([NH-])(=O)=O | 435
- N#Cc1cc(F)cc(C([O])=O)c1S(N)(=O)=O: N#Cc1cc(F)cc(C(=O)[O-])c1S(N)(=O)=O | 462